Conformers, calculated (gas phase, atoms numbered as in the SMILES, hydrogens last, machine-learned potential, ±0.004 eV)

CC(=O)OCOC(=N)Cc1ccc(N)cc1

| conformer | shape | ΔE (eV) |
| --- | --- | --- |
| 1 | C1-C2-O4-C5 179°; C2-O4-C5-O6 -82°; O4-C5-O6-C7 -81°; C5-O6-C7-N8 -3°; O6-C7-C9-C10 179° | 0.000 |
| 2 | C1-C2-O4-C5 -178°; C2-O4-C5-O6 81°; O4-C5-O6-C7 -177°; C5-O6-C7-N8 -3°; O6-C7-C9-C10 -177° | 0.005 |
| 3 | C1-C2-O4-C5 175°; C2-O4-C5-O6 -171°; O4-C5-O6-C7 80°; C5-O6-C7-N8 3°; O6-C7-C9-C10 179° | 0.026 |
| 4 | C1-C2-O4-C5 -173°; C2-O4-C5-O6 80°; O4-C5-O6-C7 -149°; C5-O6-C7-N8 -11°; O6-C7-C9-C10 -56° | 0.076 |
| 5 | C1-C2-O4-C5 -178°; C2-O4-C5-O6 81°; O4-C5-O6-C7 180°; C5-O6-C7-N8 0°; O6-C7-C9-C10 72° | 0.082 |

NC(=O)c1cc(Oc2cncnc2CO)nc2onnc12

| conformer | shape | ΔE (eV) |
| --- | --- | --- |
| 1 | H22-N1-C2-O3 180°; N1-C2-C4-C5 -180°; C5-C6-O7-C8 178°; C6-O7-C8-C9 103°; N12-C13-C14-O15 9°; hydrogen bond N1-H···N20 2.16 Å; hydrogen bond O15-H···N12 2.03 Å | 0.000 |
| 2 | H22-N1-C2-O3 -180°; N1-C2-C4-C5 179°; C5-C6-O7-C8 -173°; C6-O7-C8-C9 -89°; N12-C13-C14-O15 119°; hydrogen bond N1-H···N20 2.16 Å | 0.078 |

CS(=O)(=O)C[C@H](N)CC(F)(F)F

| conformer | shape | ΔE (eV) |
| --- | --- | --- |
| 1 | C1-S2-C5-C6 174°; S2-C5-C6-N7 -79°; C5-C6-N7-H19 179°; C5-C6-C8-C9 -168°; C6-C8-C9-F10 -64°; hydrogen bond N7-H···O4 2.20 Å | 0.000 |
| 2 | C1-S2-C5-C6 -72°; S2-C5-C6-N7 -75°; C5-C6-N7-H19 59°; C5-C6-C8-C9 -165°; C6-C8-C9-F10 -62°; hydrogen bond N7-H···O3 2.15 Å | 0.004 |
| 3 | C1-S2-C5-C6 -164°; S2-C5-C6-N7 77°; C5-C6-N7-H19 -65°; C5-C6-C8-C9 -159°; C6-C8-C9-F10 180°; hydrogen bond N7-H···O3 2.22 Å | 0.013 |
| 4 | C1-S2-C5-C6 -75°; S2-C5-C6-N7 -72°; C5-C6-N7-H19 -62°; C5-C6-C8-C9 -65°; C6-C8-C9-F10 74°; hydrogen bond N7-H···O4 2.17 Å | 0.028 |
| 5 | C1-S2-C5-C6 175°; S2-C5-C6-N7 -163°; C5-C6-N7-H19 -175°; C5-C6-C8-C9 -167°; C6-C8-C9-F10 -63° | 0.040 |

O=Cc1ccnc([N+](=O)[O-])n1

| conformer | shape | ΔE (eV) |
| --- | --- | --- |
| 1 | O1-C2-C3-C4 0°; N6-C7-N8-O9 -1° | 0.000 |
| 2 | O1-C2-C3-C4 -180°; N6-C7-N8-O9 -1° | 0.208 |

C[Si](C)(C)c1nsnc1N[C@H]1CC[C@H]2NCCCC[C@H]2S1

| conformer | shape | ΔE (eV) |
| --- | --- | --- |
| 1 | C1-Si2-C5-N6 -167°; N8-C9-N10-C11 -27°; C9-N10-C11-C12 172° | 0.000 |
| 2 | C1-Si2-C5-N6 -92°; N8-C9-N10-C11 -21°; C9-N10-C11-C12 170° | 0.029 |
| 3 | C1-Si2-C5-N6 119°; N8-C9-N10-C11 -26°; C9-N10-C11-C12 160°; N10 on C11 equatorial; N15 on C14 axial; C19 on C20 equatorial | 0.030 |
| 4 | C1-Si2-C5-N6 4°; N8-C9-N10-C11 23°; C9-N10-C11-C12 -68°; N10 on C11 equatorial; N15 on C14 axial; C19 on C20 equatorial | 0.114 |
| 5 | C1-Si2-C5-N6 -2°; N8-C9-N10-C11 19°; C9-N10-C11-C12 -67°; N10 on C11 equatorial; N15 on C14 axial; C19 on C20 equatorial | 0.131 |

C[Si](C)(C)c1nsnc1N[C@H]1CC[C@H]2NCCCC[C@@H]2S1

| conformer | shape | ΔE (eV) |
| --- | --- | --- |
| 1 | C1-Si2-C5-N6 14°; N8-C9-N10-C11 -22°; C9-N10-C11-C12 168°; N10 on C11 axial; N15 on C14 equatorial; C19 on C20 equatorial | 0.000 |
| 2 | C1-Si2-C5-N6 1°; N8-C9-N10-C11 -11°; C9-N10-C11-C12 79°; N10 on C11 axial; N15 on C14 equatorial; C19 on C20 equatorial | 0.014 |
| 3 | C1-Si2-C5-N6 -121°; N8-C9-N10-C11 -21°; C9-N10-C11-C12 125° | 0.121 |
| 4 | C1-Si2-C5-N6 -1°; N8-C9-N10-C11 10°; C9-N10-C11-C12 73° | 0.131 |
| 5 | C1-Si2-C5-N6 -109°; N8-C9-N10-C11 -13°; C9-N10-C11-C12 82° | 0.143 |